Isomers (computed, gas phase, 298.15 K, ±0.009 eV)

C17H16O:

| isomer | enthalpy above the lowest of these (eV) |
| --- | --- |
| O=C(/C=C\c1ccccc1)CCc1ccccc1 | 0.121 |
| O=C(/C=C/c1ccccc1)CCc1ccccc1 | 0.000 |

C6H10N2O3:

| isomer | enthalpy above the lowest of these (eV) |
| --- | --- |
| N[C@@H]1C[C@@H]([N+](=O)[O-])CCC1=O | 0.000 |
| N[C@@H]1C[C@H]([N+](=O)[O-])CCC1=O | 0.013 |

C5H10BrNO:

| isomer | enthalpy above the lowest of these (eV) |
| --- | --- |
| CC(C)C/C(Br)=N/O | 0.000 |
| CC(C)C/C(Br)=N\O | 0.116 |